Calculated conformers (gas phase, atoms numbered as in the SMILES, hydrogens last, machine-learned potential, ±0.4 kJ/mol):

O/N=C/[C@@H]1CCC[C@@]1(F)Sc1cnnc(NO)c1:

| conformer | shape | relative energy (kJ/mol) |
| --- | --- | --- |
| 1 | H19-O1-N2-C3 173°; N2-C3-C4-C5 -122°; C7-C8-S10-C11 175°; C8-S10-C11-C12 -121°; N14-C15-N16-O17 149° | 0.0 |
| 2 | H19-O1-N2-C3 171°; N2-C3-C4-C5 -121°; C7-C8-S10-C11 177°; C8-S10-C11-C12 71°; N14-C15-N16-O17 147° | 3.6 |
| 3 | H19-O1-N2-C3 179°; N2-C3-C4-C5 -119°; C7-C8-S10-C11 -47°; C8-S10-C11-C12 -51°; N14-C15-N16-O17 -148° | 4.9 |
| 4 | H19-O1-N2-C3 178°; N2-C3-C4-C5 3°; C7-C8-S10-C11 164°; C8-S10-C11-C12 46°; N14-C15-N16-O17 -149° | 6.8 |
| 5 | H19-O1-N2-C3 179°; N2-C3-C4-C5 4°; C7-C8-S10-C11 165°; C8-S10-C11-C12 46°; N14-C15-N16-O17 148° | 7.2 |

O/N=C/[C@@H]1CCC[C@]1(F)Sc1cnnc(NO)c1:

| conformer | shape | relative energy (kJ/mol) |
| --- | --- | --- |
| 1 | H19-O1-N2-C3 174°; N2-C3-C4-C5 -124°; C7-C8-S10-C11 -170°; C8-S10-C11-C12 136°; N14-C15-N16-O17 -146° | 0.0 |
| 2 | H19-O1-N2-C3 178°; N2-C3-C4-C5 11°; C7-C8-S10-C11 -171°; C8-S10-C11-C12 129°; N14-C15-N16-O17 149° | 2.1 |
| 3 | H19-O1-N2-C3 178°; N2-C3-C4-C5 11°; C7-C8-S10-C11 -169°; C8-S10-C11-C12 -50°; N14-C15-N16-O17 147° | 2.2 |
| 4 | H19-O1-N2-C3 178°; N2-C3-C4-C5 -121°; C7-C8-S10-C11 -170°; C8-S10-C11-C12 -49°; N14-C15-N16-O17 -148° | 2.3 |
| 5 | H19-O1-N2-C3 179°; N2-C3-C4-C5 9°; C7-C8-S10-C11 51°; C8-S10-C11-C12 -141°; N14-C15-N16-O17 -148° | 6.3 |

ONC1CCCCC1:

| conformer | shape | relative energy (kJ/mol) |
| --- | --- | --- |
| 1 | H9-O1-N2-C3 124°; O1-N2-C3-C4 -74°; N2 on C3 equatorial | 0.0 |
| 2 | H9-O1-N2-C3 -125°; O1-N2-C3-C4 -55°; N2 on C3 equatorial | 2.0 |
| 3 | H9-O1-N2-C3 124°; O1-N2-C3-C4 55°; N2 on C3 equatorial | 3.6 |
| 4 | H9-O1-N2-C3 -52°; O1-N2-C3-C4 169°; N2 on C3 equatorial | 14.5 |
| 5 | H9-O1-N2-C3 -124°; O1-N2-C3-C4 180° | 25.2 |